**Conformers (computed, gas phase, atoms numbered as in the SMILES, hydrogens last, ±0.1 kcal/mol)**

O=C=C(O)CC(F)(F)F

conformer: shape, ΔE (kcal/mol)
1: C2-C3-O4-H10 97°; C2-C3-C5-C6 99°; C3-C5-C6-F7 -62°, 0.00
2: C2-C3-O4-H10 96°; C2-C3-C5-C6 4°; C3-C5-C6-F7 61°, 1.17

CC(C)(C)[C@@H]1CCC[C@@H](C#N)C[C@@H]1/C=C\c1cocn1

1: C1-C2-C5-C6 176°; C12-C13-C14-C15 95°; C14-C15-C16-C17 166°, 0.00
2: C1-C2-C5-C6 177°; C12-C13-C14-C15 97°; C14-C15-C16-C17 -19°, 0.77

O=Cc1cc(NC(=O)COc2conn2)ccc1Cl

1: O1-C2-C3-C4 0°; C4-C5-N6-C7 -180°; C5-N6-C7-O8 0°; N6-C7-C9-O10 0°; C7-C9-O10-C11 180°, 0.00
2: O1-C2-C3-C4 0°; C4-C5-N6-C7 -175°; C5-N6-C7-O8 1°; N6-C7-C9-O10 13°; C7-C9-O10-C11 83°, 0.26
3: O1-C2-C3-C4 0°; C4-C5-N6-C7 180°; C5-N6-C7-O8 0°; N6-C7-C9-O10 0°; C7-C9-O10-C11 180°, 0.29
4: O1-C2-C3-C4 0°; C4-C5-N6-C7 176°; C5-N6-C7-O8 3°; N6-C7-C9-O10 26°; C7-C9-O10-C11 74°, 0.60

C=Cc1ccc(SC=O)cc1C(=O)O[C@@H]1NCN[C@@H]1OC

1: C1-C2-C3-C4 28°; C5-C6-S7-C8 121°; C6-S7-C8-O9 178°; C10-C11-C12-O13 -147°; C11-C12-O14-C15 -168°, 0.00
2: C1-C2-C3-C4 33°; C5-C6-S7-C8 78°; C6-S7-C8-O9 -178°; C10-C11-C12-O13 30°; C11-C12-O14-C15 -176°, 0.14
3: C1-C2-C3-C4 33°; C5-C6-S7-C8 71°; C6-S7-C8-O9 -179°; C10-C11-C12-O13 32°; C11-C12-O14-C15 -175°, 0.62
4: C1-C2-C3-C4 33°; C5-C6-S7-C8 60°; C6-S7-C8-O9 -2°; C10-C11-C12-O13 -156°; C11-C12-O14-C15 -172°, 0.64
5: C1-C2-C3-C4 33°; C5-C6-S7-C8 -119°; C6-S7-C8-O9 -179°; C10-C11-C12-O13 151°; C11-C12-O14-C15 -179°, 1.38

C=Cc1ccc(SC=O)cc1C(=O)O[C@@H]1NCN[C@H]1OC

1: C1-C2-C3-C4 33°; C5-C6-S7-C8 121°; C6-S7-C8-O9 178°; C10-C11-C12-O13 -160°; C11-C12-O14-C15 -179°, 0.00
2: C1-C2-C3-C4 34°; C5-C6-S7-C8 -75°; C6-S7-C8-O9 179°; C10-C11-C12-O13 -161°; C11-C12-O14-C15 -179°, 0.24
3: C1-C2-C3-C4 34°; C5-C6-S7-C8 -126°; C6-S7-C8-O9 -3°; C10-C11-C12-O13 -165°; C11-C12-O14-C15 -178°, 1.30
4: C1-C2-C3-C4 140°; C5-C6-S7-C8 -128°; C6-S7-C8-O9 -2°; C10-C11-C12-O13 123°; C11-C12-O14-C15 170°, 1.73
5: C1-C2-C3-C4 33°; C5-C6-S7-C8 -115°; C6-S7-C8-O9 -1°; C10-C11-C12-O13 27°; C11-C12-O14-C15 -177°, 1.92